# Calculated bond lengths and angles (gas phase, atoms numbered as in the SMILES, hydrogens last)

## C=C[C@@H](OC/C=C/[N+](=O)[O-])c1ccco1

{"bond": "C1=C2", "length_angstrom": 1.330}
{"bond": "C2-C3", "length_angstrom": 1.496}
{"bond": "C3-O4", "length_angstrom": 1.434}
{"bond": "O4-C5", "length_angstrom": 1.410}
{"bond": "C5-C6", "length_angstrom": 1.496}
{"bond": "C6=C7", "length_angstrom": 1.325}
{"bond": "C7-N8", "length_angstrom": 1.454}
{"bond": "N8=O9", "length_angstrom": 1.226}
{"bond": "N8-O10", "length_angstrom": 1.222}
{"bond": "C3-C11", "length_angstrom": 1.490}
{"bond": "C11:C12", "length_angstrom": 1.358}
{"bond": "C12:C13", "length_angstrom": 1.432}
{"bond": "C13:C14", "length_angstrom": 1.355}
{"bond": "C14:O15", "length_angstrom": 1.360}
{"bond": "O15:C11", "length_angstrom": 1.361}
{"bond": "C1-H16", "length_angstrom": 1.082}
{"bond": "C1-H17", "length_angstrom": 1.080}
{"bond": "C2-H18", "length_angstrom": 1.082}
{"bond": "C3-H19", "length_angstrom": 1.095}
{"bond": "C5-H20", "length_angstrom": 1.095}
{"bond": "C5-H21", "length_angstrom": 1.092}
{"bond": "C6-H22", "length_angstrom": 1.083}
{"bond": "C7-H23", "length_angstrom": 1.075}
{"bond": "C12-H24", "length_angstrom": 1.076}
{"bond": "C13-H25", "length_angstrom": 1.075}
{"bond": "C14-H26", "length_angstrom": 1.074}

{"angle": "C1-C2-C3", "value_degrees": 122.9}
{"angle": "C2-C3-O4", "value_degrees": 106.5}
{"angle": "C2-C3-C11", "value_degrees": 112.5}
{"angle": "O4-C3-C11", "value_degrees": 111.8}
{"angle": "C3-O4-C5", "value_degrees": 113.8}
{"angle": "O4-C5-C6", "value_degrees": 114.3}
{"angle": "C5-C6-C7", "value_degrees": 123.6}
{"angle": "C6-C7-N8", "value_degrees": 120.3}
{"angle": "C7-N8-O9", "value_degrees": 115.7}
{"angle": "C7-N8-O10", "value_degrees": 119.4}
{"angle": "O9-N8-O10", "value_degrees": 124.9}
{"angle": "C3-C11-C12", "value_degrees": 132.7}
{"angle": "C3-C11-O15", "value_degrees": 117.0}
{"angle": "C12-C11-O15", "value_degrees": 110.2}

## C=C[C@@H](OC/C=C\[SiH3])[Si](C)(C)C

{"bond": "C1=C2", "length_angstrom": 1.333}
{"bond": "C2-C3", "length_angstrom": 1.496}
{"bond": "C3-O4", "length_angstrom": 1.428}
{"bond": "O4-C5", "length_angstrom": 1.412}
{"bond": "C5-C6", "length_angstrom": 1.490}
{"bond": "C6=C7", "length_angstrom": 1.338}
{"bond": "C7-Si8", "length_angstrom": 1.864}
{"bond": "C3-Si9", "length_angstrom": 1.908}
{"bond": "Si9-C10", "length_angstrom": 1.861}
{"bond": "Si9-C11", "length_angstrom": 1.863}
{"bond": "Si9-C12", "length_angstrom": 1.869}
{"bond": "C1-H13", "length_angstrom": 1.080}
{"bond": "C1-H14", "length_angstrom": 1.082}
{"bond": "C2-H15", "length_angstrom": 1.085}
{"bond": "C3-H16", "length_angstrom": 1.101}
{"bond": "C5-H17", "length_angstrom": 1.096}
{"bond": "C5-H18", "length_angstrom": 1.098}
{"bond": "C6-H19", "length_angstrom": 1.086}
{"bond": "C7-H20", "length_angstrom": 1.086}
{"bond": "Si8-H21", "length_angstrom": 1.474}
{"bond": "Si8-H22", "length_angstrom": 1.481}
{"bond": "Si8-H23", "length_angstrom": 1.474}
{"bond": "C10-H24", "length_angstrom": 1.090}
{"bond": "C10-H25", "length_angstrom": 1.092}
{"bond": "C10-H26", "length_angstrom": 1.089}
{"bond": "C11-H27", "length_angstrom": 1.090}
{"bond": "C11-H28", "length_angstrom": 1.091}
{"bond": "C11-H29", "length_angstrom": 1.091}
{"bond": "C12-H30", "length_angstrom": 1.091}
{"bond": "C12-H31", "length_angstrom": 1.091}
{"bond": "C12-H32", "length_angstrom": 1.091}

{"angle": "C1-C2-C3", "value_degrees": 124.9}
{"angle": "C2-C3-O4", "value_degrees": 112.8}
{"angle": "C2-C3-Si9", "value_degrees": 112.1}
{"angle": "O4-C3-Si9", "value_degrees": 108.4}
{"angle": "C3-O4-C5", "value_degrees": 112.1}
{"angle": "O4-C5-C6", "value_degrees": 110.6}
{"angle": "C5-C6-C7", "value_degrees": 126.6}
{"angle": "C6-C7-Si8", "value_degrees": 129.1}
{"angle": "C3-Si9-C10", "value_degrees": 110.2}
{"angle": "C3-Si9-C11", "value_degrees": 107.6}
{"angle": "C3-Si9-C12", "value_degrees": 106.7}
{"angle": "C10-Si9-C11", "value_degrees": 111.3}
{"angle": "C10-Si9-C12", "value_degrees": 110.2}
{"angle": "C11-Si9-C12", "value_degrees": 110.7}

## C=C[C@@H](OC/C=C/[Si](C)(C)C)SC

{"bond": "C1=C2", "length_angstrom": 1.331}
{"bond": "C2-C3", "length_angstrom": 1.494}
{"bond": "C3-O4", "length_angstrom": 1.403}
{"bond": "O4-C5", "length_angstrom": 1.414}
{"bond": "C5-C6", "length_angstrom": 1.502}
{"bond": "C6=C7", "length_angstrom": 1.338}
{"bond": "C7-Si8", "length_angstrom": 1.860}
{"bond": "Si8-C9", "length_angstrom": 1.869}
{"bond": "Si8-C10", "length_angstrom": 1.869}
{"bond": "Si8-C11", "length_angstrom": 1.868}
{"bond": "C3-S12", "length_angstrom": 1.829}
{"bond": "S12-C13", "length_angstrom": 1.801}
{"bond": "C1-H14", "length_angstrom": 1.080}
{"bond": "C1-H15", "length_angstrom": 1.080}
{"bond": "C2-H16", "length_angstrom": 1.083}
{"bond": "C3-H17", "length_angstrom": 1.095}
{"bond": "C5-H18", "length_angstrom": 1.095}
{"bond": "C5-H19", "length_angstrom": 1.091}
{"bond": "C6-H20", "length_angstrom": 1.087}
{"bond": "C7-H21", "length_angstrom": 1.089}
{"bond": "C9-H22", "length_angstrom": 1.091}
{"bond": "C9-H23", "length_angstrom": 1.091}
{"bond": "C9-H24", "length_angstrom": 1.090}
{"bond": "C10-H25", "length_angstrom": 1.091}
{"bond": "C10-H26", "length_angstrom": 1.091}
{"bond": "C10-H27", "length_angstrom": 1.091}
{"bond": "C11-H28", "length_angstrom": 1.091}
{"bond": "C11-H29", "length_angstrom": 1.091}
{"bond": "C11-H30", "length_angstrom": 1.091}
{"bond": "C13-H31", "length_angstrom": 1.087}
{"bond": "C13-H32", "length_angstrom": 1.087}
{"bond": "C13-H33", "length_angstrom": 1.087}

{"angle": "C1-C2-C3", "value_degrees": 124.4}
{"angle": "C2-C3-O4", "value_degrees": 109.7}
{"angle": "C2-C3-S12", "value_degrees": 110.8}
{"angle": "O4-C3-S12", "value_degrees": 112.6}
{"angle": "C3-O4-C5", "value_degrees": 113.3}
{"angle": "O4-C5-C6", "value_degrees": 113.4}
{"angle": "C5-C6-C7", "value_degrees": 125.4}
{"angle": "C6-C7-Si8", "value_degrees": 124.0}
{"angle": "C7-Si8-C9", "value_degrees": 109.4}
{"angle": "C7-Si8-C10", "value_degrees": 109.0}
{"angle": "C7-Si8-C11", "value_degrees": 109.4}
{"angle": "C9-Si8-C10", "value_degrees": 109.1}
{"angle": "C9-Si8-C11", "value_degrees": 109.9}
{"angle": "C10-Si8-C11", "value_degrees": 109.9}